Computed positions (Å) and forces (meV/Å, ±9), one bond to hydrogen stretched or pressed. Atoms in the order of the SMILES, hydrogens last

molecule	bond	relaxed length (Å)	length (Å)	force on H, away from its neighbour (meV/Å)	energy above the relaxed shape (meV)
C=CCC[C@@H](C)OC(=O)CCN	N12–H29	1.013	1.114	-3209	183

C=CCC[C@@H](C)OC(=O)CCN

atom	x (Å)	y (Å)	z (Å)	Fx (meV/Å)	Fy (meV/Å)	Fz (meV/Å)
C1	-2.244	-0.418	1.533	-11	41	39
C2	-2.026	-1.593	0.944	9	-22	-36
C3	-1.461	-1.745	-0.435	-10	18	-4
C4	-0.031	-2.294	-0.421	5	-7	-8
C5	0.957	-1.343	0.222	1	-9	42
C6	2.363	-1.894	0.294	5	-16	-2
O7	0.961	-0.152	-0.602	4	31	8
C8	1.186	1.010	0.028	0	-11	-22
O9	1.404	1.116	1.209	0	-4	-7
C10	1.143	2.180	-0.923	27	-5	20
C11	0.126	3.205	-0.449	-8	44	-148
N12	-1.212	2.619	-0.497	-822	-582	-2823
H13	-2.027	0.513	1.022	1	-11	-4
H14	-2.632	-0.361	2.541	0	-4	-13
H15	-2.234	-2.509	1.487	1	-2	7
H16	-1.467	-0.777	-0.938	-2	-15	4
H17	-2.089	-2.423	-1.017	2	-1	-3
H18	0.001	-3.236	0.131	-1	2	1
H19	0.297	-2.505	-1.441	-1	1	5
H20	0.614	-1.052	1.214	5	-4	-18
H21	2.726	-2.143	-0.703	-6	1	9
H22	2.380	-2.796	0.905	-8	5	-8
H23	3.033	-1.165	0.745	5	9	-1
H24	2.138	2.628	-0.938	-6	-1	3
H25	0.908	1.832	-1.927	-13	6	-11
H26	0.231	4.115	-1.048	7	-5	14
H27	0.346	3.459	0.587	-22	-12	26
H28	-1.885	3.236	-0.064	-78	58	-106
H29	-1.536	2.483	-1.554	916	497	3037